## Heats of reaction, computed (gas phase, 298.15 K, ±3 kJ/mol)

reaction,ΔH (kJ/mol)
CS(=O)(=O)n1cccc1 + O[N+](=O)[O-] (nitric acid) → CS(=O)(=O)n1cccc1[N+](=O)[O-] + O (water),-94.6
CS(=O)(=O)n1cccc1 + O[N+](=O)[O-] (nitric acid) → CS(=O)(=O)n1ccc([N+](=O)[O-])c1 + O (water),-116.9
CS(=O)(=O)n1cccc1 + ClCl (chlorine) → CS(=O)(=O)n1cccc1Cl + Cl (hydrogen chloride),-98.3
CS(=O)(=O)n1cccc1 + ClCl (chlorine) → O=S(=O)(CCl)n1cccc1 + Cl (hydrogen chloride),-91.7
CS(=O)(=O)n1cccc1 + ClCl (chlorine) → CS(=O)(=O)n1ccc(Cl)c1 + Cl (hydrogen chloride),-110.8
OC1CCCC1 (hydroxycyclopentane) + ClCl (chlorine) → OC1CCCC1Cl + Cl (hydrogen chloride),-134.7
OC1CCCC1 (hydroxycyclopentane) → C1=CCCC1 + O (water),36.1
OC1CCCC1 (hydroxycyclopentane) + ClCl (chlorine) → OC1CCC(Cl)C1 + Cl (hydrogen chloride),-134.1
OC1CCCC1 (hydroxycyclopentane) → O=C1CCCC1 (cyclopentanone) + [H][H] (hydrogen),48.5
CC(=O)c1sncc1N + ClCl (chlorine) → CC(=O)c1snc(Cl)c1N + Cl (hydrogen chloride),-127.0
CC(=O)c1sncc1N + CN (methylamine) → CN=C(C)c1sncc1N + O (water),20.6
CC(=O)c1sncc1N + CO (methanol) → COC(C)(O)c1sncc1N,-18.4
CC(=O)c1sncc1N + ClCl (chlorine) → Nc1cnsc1C(=O)CCl + Cl (hydrogen chloride),-98.6
CC(=O)c1sncc1N + C#N (hydrogen cyanide) → CC(O)(C#N)c1sncc1N,-14.5
CC(=O)c1sncc1N + O[N+](=O)[O-] (nitric acid) → CC(=O)c1snc([N+](=O)[O-])c1N + O (water),-117.4
CC(=O)c1sncc1N + O (water) → CC(O)(O)c1sncc1N,1.1
CC(=O)c1sncc1N + C (methane) → CC (ethane) + Nc1cnsc1C=O,44.5
Nc1nc(C=O)c(F)o1 + C (methane) → C=O (formaldehyde) + Cc1nc(N)oc1F,38.2
Nc1nc(C=O)c(F)o1 + CO (methanol) → COC(O)c1nc(N)oc1F,-40.8
Nc1nc(C=O)c(F)o1 + [H][H] (hydrogen) → Nc1nc(CO)c(F)o1,-70.6
Nc1nc(C=O)c(F)o1 + NO (hydroxylamine) → Nc1nc(C=NO)c(F)o1 + O (water),-53.3
Nc1nc(C=O)c(F)o1 + OO (hydrogen peroxide) → Nc1nc(C(=O)O)c(F)o1 + O (water),-360.9
Nc1nc(C=O)c(F)o1 + CN (methylamine) → CN=Cc1nc(N)oc1F + O (water),-23.5
Nc1nc(C=O)c(F)o1 + O (water) → Nc1nc(C(O)O)c(F)o1,-20.2
Nc1nc(C=O)c(F)o1 + C#N (hydrogen cyanide) → N#CC(O)c1nc(N)oc1F,-44.5
CC(=O)SCC#N + ClCl (chlorine) → CC(=O)SC(Cl)C#N + Cl (hydrogen chloride),-89.2
CC(=O)SCC#N + OO (hydrogen peroxide) → CC(=O)S(=O)CC#N + O (water),-171.4
CC(=O)SCC#N + ClCl (chlorine) → N#CCSC(=O)CCl + Cl (hydrogen chloride),-92.6
CC(=O)SCC#N + C (methane) → CC#N (acetonitrile) + CSC(C)=O,-10.2
CC(=O)SCC#N + O (water) → CC(=O)SCC(N)=O,-94.0
COCC(C)COC + C (methane) → CC (ethane) + COCCCOC,16.9
COCC(C)COC + ClCl (chlorine) → COCC(C)C(Cl)OC + Cl (hydrogen chloride),-147.3
COCC(C)COC + C (methane) → COC (dimethyl ether) + COCC(C)C,23.7
COCC(C)COC + ClCl (chlorine) → COCC(C)(Cl)COC + Cl (hydrogen chloride),-133.8
CC(=O)c1cnc[nH]1 + C (methane) → CC (ethane) + O=Cc1cnc[nH]1,42.8
CC(=O)c1cnc[nH]1 + O (water) → CC(O)(O)c1cnc[nH]1,1.5
CC(=O)c1cnc[nH]1 + CO (methanol) → COC(C)(O)c1cnc[nH]1,-15.6
CC(=O)c1cnc[nH]1 + C#N (hydrogen cyanide) → CC(O)(C#N)c1cnc[nH]1,-12.4
CC(=O)c1cnc[nH]1 + [H][H] (hydrogen) → CC(O)c1cnc[nH]1,-37.0
CC(=O)c1cnc[nH]1 + NO (hydroxylamine) → CC(=NO)c1cnc[nH]1 + O (water),-42.9
CC(=O)c1cnc[nH]1 + CN (methylamine) → CN=C(C)c1cnc[nH]1 + O (water),-4.5
CC(=O)c1cnc[nH]1 + ClCl (chlorine) → CC(=O)c1[nH]cnc1Cl + Cl (hydrogen chloride),-116.0
O=C(CCO)N=CBr + C (methane) → CC(=O)N=CBr + CCO (ethanol),18.4
O=C(CCO)N=CBr + [H][H] (hydrogen) → O=C(CCO)NCBr,-143.8
O=C(CCO)N=CBr + Cl (hydrogen chloride) → O=C(CCO)N=CCl + Br (hydrogen bromide),5.1
O=C(CCO)N=CBr + C (methane) → CCC(=O)N=CBr + CO (methanol),29.0
O=C(CCO)N=CBr + ClCl (chlorine) → O=C(N=CBr)C(Cl)CO + Cl (hydrogen chloride),-109.6
O=C(CCO)N=CBr + ClCl (chlorine) → O=C(CC(O)Cl)N=CBr + Cl (hydrogen chloride),-136.4
O=C(CCO)N=CBr → C=CC(=O)N=CBr + O (water),44.6
O=C(CCO)N=CBr → O=CCC(=O)N=CBr + [H][H] (hydrogen),90.6